Bond dissociation enthalpies (computed, gas phase, 298.15 K, some bonds left out, ±0.6 kcal/mol)

COS(=O)(=O)OCCC(C)=O:

bond: radicals formed, bond dissociation enthalpy (kcal/mol)
C-H: [CH2]OS(=O)(=O)OCCC(C)=O + [H], 102.6
C-H: COS(=O)(=O)O[CH]CC(C)=O + [H], 100.5
C-H: [CH2]C(=O)CCOS(=O)(=O)OC + [H], 96.5
C-H: COS(=O)(=O)OC[CH]C(C)=O + [H], 96.1
C-O: COS([O])(=O)=O + [CH2]CC(C)=O, 91.3
C-O: [CH3] + CC(=O)CCOS([O])(=O)=O, 89.7
C-C: [CH2]OS(=O)(=O)OC + [CH2]C(C)=O, 88.0
O-S: CO[S](=O)=O + CC(=O)CC[O], 87.2
C-C: [CH2]COS(=O)(=O)OC + C[C]=O, 86.6
C-C: COS(=O)(=O)OCC[C]=O + [CH3], 86.6
O-S: C[O] + CC(=O)CCO[S](=O)=O, 86.5

CC(=O)OC(O)C(=O)OCCN:

O-H: CC(=O)OC([O])C(=O)OCCN + [H], 108.5
C-O: CC(=O)OC(O)[C]=O + NCC[O], 101.5
N-H: CC(=O)OC(O)C(=O)OCC[NH] + [H], 101.2
C-H: CC(=O)OC(O)C(=O)O[CH]CN + [H], 101.1
C-O: C[C]=O + NCCOC(=O)C([O])O, 98.9
C-H: [CH2]C(=O)OC(O)C(=O)OCCN + [H], 98.7
C-C: [CH3] + NCCOC(=O)C(O)O[C]=O, 95.0
C-O: CC(=O)O[CH]C(=O)OCCN + [OH], 94.4
C-O: CC(=O)OC(O)C([O])=O + [CH2]CN, 93.0
C-H: CC(=O)O[C](O)C(=O)OCCN + [H], 90.5
C-H: CC(=O)OC(O)C(=O)OC[CH]N + [H], 89.9
C-C: CC(=O)O[CH]O + NCCO[C]=O, 88.4
C-N: [CH2]COC(=O)C(O)OC(C)=O + [NH2], 87.5
C-O: CC([O])=O + NCCOC(=O)[CH]O, 77.2

O=[N+]([O-])c1ccc2nc(O)[nH]c2c1:

C-O: O=[N+]([O-])c1ccc2n[c][nH]c2c1 + [OH], 121.9
C-H: O=[N+]([O-])c1[c]c2[nH]c(O)nc2cc1 + [H], 116.4
C-H: O=[N+]([O-])c1[c]cc2nc(O)[nH]c2c1 + [H], 115.7
C-H: O=[N+]([O-])c1c[c]c2nc(O)[nH]c2c1 + [H], 115.4
N-H: O=[N+]([O-])c1ccc2c(c1)[N]C(O)=N2 + [H], 97.8
O-H: [O]c1nc2ccc([N+](=O)[O-])cc2[nH]1 + [H], 84.8
C-N: O=[N+][O-] + Oc1nc2cc[c]cc2[nH]1, 75.3

N#Cc1ccc(CC(=O)OP(=O)(O)O)cc1:

C-C: [C]#N + O=C(Cc1cc[c]cc1)OP(=O)(O)O, 133.1
O-P: N#Cc1ccc(CC(=O)O[P](=O)O)cc1 + [OH], 123.7
O-H: N#Cc1ccc(CC(=O)OP([O])(=O)O)cc1 + [H], 116.8
C-H: N#Cc1[c]cc(CC(=O)OP(=O)(O)O)cc1 + [H], 114.8
C-H: N#Cc1c[c]c(CC(=O)OP(=O)(O)O)cc1 + [H], 113.6
O-P: N#Cc1ccc(CC([O])=O)cc1 + O=[P](O)O, 110.5
C-O: N#Cc1ccc(C[C]=O)cc1 + [O]P(=O)(O)O, 101.1
C-C: N#Cc1cc[c]cc1 + [CH2]C(=O)OP(=O)(O)O, 98.0
C-H: N#Cc1ccc([CH]C(=O)OP(=O)(O)O)cc1 + [H], 84.2
C-C: [CH2]c1ccc(C#N)cc1 + O=[C]OP(=O)(O)O, 81.7

C=CCC(=O)Nc1cccc(N(C)C)c1:

C-H: C=CCC(=O)Nc1[c]ccc(N(C)C)c1 + [H], 114.2
C-H: C=CCC(=O)Nc1c[c]cc(N(C)C)c1 + [H], 112.4
C-N: C=CCC([NH])=O + CN(C)c1c[c]ccc1, 112.3
C-H: C=CCC(=O)Nc1cc[c]c(N(C)C)c1 + [H], 112.0
C-H: C=CCC(=O)Nc1[c]c(N(C)C)ccc1 + [H], 111.3
C-H: [CH]=CCC(=O)Nc1cccc(N(C)C)c1 + [H], 111.3
C-H: C=[C]CC(=O)Nc1cccc(N(C)C)c1 + [H], 108.1
C-C: [CH]=C + [CH2]C(=O)Nc1cccc(N(C)C)c1, 97.1
N-H: C=CCC(=O)[N]c1cccc(N(C)C)c1 + [H], 96.9
C-N: C=CCC(=O)Nc1c[c]ccc1 + C[N]C, 95.2
C-H: [CH2]N(C)c1cccc(NC(=O)CC=C)c1 + [H], 90.4
C-N: C=CC[C]=O + CN(C)c1cccc([NH])c1, 85.0
C-H: C=C[CH]C(=O)Nc1cccc(N(C)C)c1 + [H], 82.2
C-C: [CH2]C=C + CN(C)c1cccc(N[C]=O)c1, 73.1
C-N: C=CCC(=O)Nc1cccc([N]C)c1 + [CH3], 70.5

COc1c[nH]c2cc(C=O)ccc12:

C-H: COc1[c][nH]c2cc(C=O)ccc12 + [H], 115.2
C-H: COc1c[nH]c2[c]c(C=O)ccc12 + [H], 114.6
C-H: COc1c[nH]c2cc(C=O)c[c]c12 + [H], 114.2
C-H: COc1c[nH]c2cc(C=O)[c]cc12 + [H], 113.9
C-O: C[O] + O=Cc1ccc2[c]c[nH]c2c1, 104.8
C-C: COc1c[nH]c2c[c]ccc12 + [CH]=O, 100.8
C-H: [CH2]Oc1c[nH]c2cc(C=O)ccc12 + [H], 97.9
C-H: COc1c[nH]c2cc([C]=O)ccc12 + [H], 90.8
N-H: COC1=C[N]c2cc(C=O)ccc21 + [H], 85.1
C-O: [CH3] + [O]c1c[nH]c2cc(C=O)ccc12, 55.2

Cc1ccc(C(C)(N)C#N)cc1:

C-H: Cc1c[c]c(C(C)(N)C#N)cc1 + [H], 113.1
C-H: Cc1[c]cc(C(C)(N)C#N)cc1 + [H], 112.5
C-C: [CH3] + CC(N)(C#N)c1cc[c]cc1, 103.7
C-H: [CH2]C(N)(C#N)c1ccc(C)cc1 + [H], 103.5
N-H: Cc1ccc(C(C)([NH])C#N)cc1 + [H], 103.2
C-C: C[C](N)c1ccc(C)cc1 + [C]#N, 101.1
C-H: [CH2]c1ccc(C(C)(N)C#N)cc1 + [H], 89.6
C-C: Cc1cc[c]cc1 + C[C](N)C#N, 86.3
C-N: C[C](C#N)c1ccc(C)cc1 + [NH2], 67.6
C-C: Cc1ccc([C](N)C#N)cc1 + [CH3], 66.4

Cc1ccc(-c2ccccc2)cc1:

C-C: Cc1cc[c]cc1 + [c]1ccccc1, 118.2
C-H: Cc1ccc(-c2cc[c]cc2)cc1 + [H], 112.9
C-H: Cc1ccc(-c2c[c]ccc2)cc1 + [H], 112.5
C-H: Cc1ccc(-c2[c]cccc2)cc1 + [H], 112.4
C-H: Cc1[c]cc(-c2ccccc2)cc1 + [H], 112.4
C-H: Cc1c[c]c(-c2ccccc2)cc1 + [H], 112.3
C-C: [CH3] + [c]1ccc(-c2ccccc2)cc1, 103.5
C-H: [CH2]c1ccc(-c2ccccc2)cc1 + [H], 88.8